Calculated bond lengths and angles (isolated molecules, atoms numbered as in the SMILES, hydrogens last)

**CCC(C)(C)[C@H]1CCCC[C@@H]2CCCCC[C@@]21C(C)C**

| bond | length (Å) |
| --- | --- |
| C1-C2 | 1.528 |
| C2-C3 | 1.549 |
| C3-C4 | 1.532 |
| C3-C5 | 1.542 |
| C3-C6 | 1.581 |
| C6-C7 | 1.555 |
| C7-C8 | 1.533 |
| C8-C9 | 1.529 |
| C9-C10 | 1.520 |
| C10-C11 | 1.541 |
| C11-C12 | 1.547 |
| C12-C13 | 1.537 |
| C13-C14 | 1.532 |
| C14-C15 | 1.525 |
| C15-C16 | 1.533 |
| C16-C17 | 1.559 |
| C17-C18 | 1.572 |
| C18-C19 | 1.535 |
| C18-C20 | 1.540 |
| C17-C6 | 1.610 |
| C17-C11 | 1.567 |

| angle | value (degrees) |
| --- | --- |
| C1-C2-C3 | 116.3 |
| C2-C3-C4 | 108.4 |
| C2-C3-C5 | 104.0 |
| C2-C3-C6 | 113.2 |
| C4-C3-C5 | 106.3 |
| C4-C3-C6 | 114.1 |
| C5-C3-C6 | 110.2 |
| C3-C6-C7 | 110.5 |
| C3-C6-C17 | 124.1 |
| C7-C6-C17 | 112.0 |
| C6-C7-C8 | 122.3 |
| C7-C8-C9 | 116.6 |
| C8-C9-C10 | 114.4 |
| C9-C10-C11 | 114.6 |

**CCC(C)(C)COC(=O)[C@H]1CC[C@H](Cl)S[C@H]1/N=C/c1cnn[nH]1**

| bond | length (Å) |
| --- | --- |
| C1-C2 | 1.523 |
| C2-C3 | 1.537 |
| C3-C4 | 1.528 |
| C3-C5 | 1.527 |
| C3-C6 | 1.521 |
| C6-O7 | 1.442 |
| O7-C8 | 1.333 |
| C8=O9 | 1.207 |
| C8-C10 | 1.519 |
| C10-C11 | 1.524 |
| C11-C12 | 1.526 |
| C12-C13 | 1.513 |
| C13-Cl14 | 1.781 |
| C13-S15 | 1.810 |
| S15-C16 | 1.809 |
| C16-N17 | 1.452 |
| N17=C18 | 1.275 |
| C18-C19 | 1.449 |
| C19:C20 | 1.376 |
| C20:N21 | 1.359 |
| N21:N22 | 1.306 |
| N22:N23 | 1.334 |
| C16-C10 | 1.539 |
| N23:C19 | 1.350 |

| angle | value (degrees) |
| --- | --- |
| C1-C2-C3 | 115.7 |
| C2-C3-C4 | 110.9 |
| C2-C3-C5 | 111.5 |
| C2-C3-C6 | 108.5 |
| C4-C3-C5 | 109.8 |
| C4-C3-C6 | 106.3 |
| C5-C3-C6 | 109.7 |
| C3-C6-O7 | 108.8 |
| C6-O7-C8 | 116.1 |
| O7-C8-O9 | 124.3 |
| O7-C8-C10 | 112.9 |
| O9-C8-C10 | 122.7 |
| C8-C10-C11 | 114.5 |
| C8-C10-C16 | 105.7 |

**CCC(C)(C)COC(=O)[C@H]1CC[C@@H](Cl)S[C@H]1/N=C\c1cnn[nH]1**

| bond | length (Å) |
| --- | --- |
| C1-C2 | 1.524 |
| C2-C3 | 1.536 |
| C3-C4 | 1.528 |
| C3-C5 | 1.527 |
| C3-C6 | 1.525 |
| C6-O7 | 1.442 |
| O7-C8 | 1.344 |
| C8=O9 | 1.202 |
| C8-C10 | 1.520 |
| C10-C11 | 1.524 |
| C11-C12 | 1.522 |
| C12-C13 | 1.521 |
| C13-Cl14 | 1.794 |
| C13-S15 | 1.797 |
| S15-C16 | 1.821 |
| C16-N17 | 1.452 |
| N17=C18 | 1.276 |
| C18-C19 | 1.461 |
| C19:C20 | 1.379 |
| C20:N21 | 1.355 |
| N21:N22 | 1.306 |
| N22:N23 | 1.336 |
| C16-C10 | 1.532 |
| N23:C19 | 1.356 |

| angle | value (degrees) |
| --- | --- |
| C1-C2-C3 | 115.4 |
| C2-C3-C4 | 110.8 |
| C2-C3-C5 | 111.7 |
| C2-C3-C6 | 108.9 |
| C4-C3-C5 | 109.6 |
| C4-C3-C6 | 106.3 |
| C5-C3-C6 | 109.3 |
| C3-C6-O7 | 111.5 |
| C6-O7-C8 | 117.5 |
| O7-C8-O9 | 124.8 |
| O7-C8-C10 | 110.5 |
| O9-C8-C10 | 124.7 |
| C8-C10-C11 | 110.5 |
| C8-C10-C16 | 110.4 |

**CCC(C)(C)Cc1cc[nH]n1**

| bond | length (Å) |
| --- | --- |
| C1-C2 | 1.523 |
| C2-C3 | 1.535 |
| C3-C4 | 1.528 |
| C3-C5 | 1.527 |
| C3-C6 | 1.543 |
| C6-C7 | 1.493 |
| C7:C8 | 1.414 |
| C8:C9 | 1.375 |
| C9:N10 | 1.350 |
| N10:N11 | 1.345 |
| N11:C7 | 1.332 |

| angle | value (degrees) |
| --- | --- |
| C1-C2-C3 | 116.0 |
| C2-C3-C4 | 110.7 |
| C2-C3-C5 | 108.1 |
| C2-C3-C6 | 111.5 |
| C4-C3-C5 | 108.5 |
| C4-C3-C6 | 107.7 |
| C5-C3-C6 | 110.2 |
| C3-C6-C7 | 115.4 |
| C6-C7-C8 | 128.8 |
| C6-C7-N11 | 120.4 |
| C8-C7-N11 | 110.9 |
| C7-C8-C9 | 105.1 |
| C8-C9-N10 | 106.2 |
| C9-N10-N11 | 113.1 |

**CCC(C)(C)N(CC[C@]1(C#C[Si](C)(C)C)CS[C@H](NN)N1)C(C)=O**

| bond | length (Å) |
| --- | --- |
| C1-C2 | 1.526 |
| C2-C3 | 1.536 |
| C3-C4 | 1.533 |
| C3-C5 | 1.530 |
| C3-N6 | 1.496 |
| N6-C7 | 1.459 |
| C7-C8 | 1.528 |
| C8-C9 | 1.531 |
| C9-C10 | 1.476 |
| C10#C11 | 1.217 |
| C11-Si12 | 1.838 |
| Si12-C13 | 1.863 |
| Si12-C14 | 1.862 |
| Si12-C15 | 1.862 |
| C9-C16 | 1.534 |
| C16-S17 | 1.809 |
| S17-C18 | 1.859 |
| C18-N19 | 1.433 |
| N19-N20 | 1.419 |
| C18-N21 | 1.450 |
| N6-C22 | 1.374 |
| C22-C23 | 1.517 |
| C22=O24 | 1.222 |
| N21-C9 | 1.459 |

| angle | value (degrees) |
| --- | --- |
| C1-C2-C3 | 115.8 |
| C2-C3-C4 | 107.8 |
| C2-C3-C5 | 108.6 |
| C2-C3-N6 | 110.3 |
| C4-C3-C5 | 109.6 |
| C4-C3-N6 | 110.4 |
| C5-C3-N6 | 110.2 |
| C3-N6-C7 | 120.2 |
| C3-N6-C22 | 119.0 |
| C7-N6-C22 | 118.1 |
| N6-C7-C8 | 113.8 |
| C7-C8-C9 | 112.7 |
| C8-C9-C10 | 109.8 |
| C8-C9-C16 | 111.8 |